Enthalpies of isomers (computed, gas phase, 298.15 K, ±0.2 kcal/mol)

**C7H11N**

isomer	ΔH relative to the lowest isomer listed (kcal/mol)
C#CC[C@@H]1CN[C@@H]1C	0.7
C#CC[C@@H]1CN[C@H]1C	0.0

**C13H18O4**

isomer	ΔH relative to the lowest isomer listed (kcal/mol)
COc1ccc(C[C@@H](O)[C@H](O)CC(C)=O)cc1	0.0
COc1ccc(C[C@@H](O)[C@@H](O)CC(C)=O)cc1	0.2

**C5H6F3NO**

isomer	ΔH relative to the lowest isomer listed (kcal/mol)
O=C1N[C@@H](CF)[C@@H]1C(F)F	0.0
O=C1N[C@@H](CF)[C@H]1C(F)F	1.4